# Calculated bonds broken and formed (gas phase, 298.15 K, bond dissociation enthalpies in kcal/mol, machine-learned potential, ±0.5 kcal/mol)

CSCNCCN + ClCl → CSCNCCCl + NCl; broken C-N in CSCNCCN 86.4, Cl-Cl in ClCl 57.8; formed C-Cl in CSCNCCCl 85.2, N-Cl in NCl 61.3; ΔH 144.2 - 146.5 = -2.3 kcal/mol

C#CCCC(=O)OP(=O)(O)O + ClCl → C#CCl + O=C(CCCl)OP(=O)(O)O; broken C-C in C#CCCC(=O)OP(=O)(O)O 124.7, Cl-Cl in ClCl 57.8; formed C-Cl in C#CCl 109.6, C-Cl in O=C(CCCl)OP(=O)(O)O 83.6; ΔH 182.5 - 193.2 = -10.7 kcal/mol